Computed bonds broken and formed (isolated molecules, 298.15 K, bond dissociation enthalpies in kJ/mol, ±2 kJ/mol)

CCCC=CO + OO -> CCCO + OC=CO
Broken: C-C in CCCC=CO 425.4, O-O in OO 209.5
Formed: C-O in CCCO 393.4, C-O in OC=CO 454.0
ΔH = 634.9 - 847.4 = -212.5 kJ/mol

CC#CCC(=S)OCS + [H][H] -> CC(=S)OCS + C#CC
Broken: C-C in CC#CCC(=S)OCS 465.3, H-H in [H][H] 435.4
Formed: C-H in CC(=S)OCS 382.3, C-H in C#CC 558.1
ΔH = 900.7 - 940.4 = -39.7 kJ/mol

CC(C)C(C)(C)CN + Br -> CBr + CCC(C)(C)CN
Broken: C-C in CC(C)C(C)(C)CN 359.5, Br-H in Br 364.7
Formed: C-Br in CBr 293.5, C-H in CCC(C)(C)CN 412.1
ΔH = 724.2 - 705.6 = 18.6 kJ/mol

O=CCCCC(F)(F)F + OO -> O=CC(O)CCC(F)(F)F + O
Broken: C-H in O=CCCCC(F)(F)F 382.9, O-O in OO 209.5
Formed: C-O in O=CC(O)CCC(F)(F)F 369.1, H-O in O 496.4
ΔH = 592.4 - 865.5 = -273.1 kJ/mol